Bonds broken and formed, computed (gas phase, 298.15 K, bond dissociation enthalpies in kJ/mol, machine-learned potential, ±3 kJ/mol):

O=C(CCl)Nc1cccc(C(F)(F)F)c1 + S → FC(F)(F)c1cccc(S)c1 + NC(=O)CCl
Broken: C-N in O=C(CCl)Nc1cccc(C(F)(F)F)c1 474, S-H in S 380
Formed: C-S in FC(F)(F)c1cccc(S)c1 368, N-H in NC(=O)CCl 481
ΔH = 854 - 849 = 5 kJ/mol